Bond dissociation enthalpies (computed, gas phase, 298.15 K, ±0.4 kcal/mol)

O=CC(=O)C(F)(F)F

bond	radicals formed	bond dissociation enthalpy (kcal/mol)
C-C	[CH]=O + O=[C]C(F)(F)F	71.5
C-C	O=[C]C=O + F[C](F)F	78.7
C-H	O=[C]C(=O)C(F)(F)F + [H]	84.8
C-F	O=CC(=O)[C](F)F + [F]	113.6

O=CC(=O)C1CC1

bond	radicals formed	bond dissociation enthalpy (kcal/mol)
C-C	[CH]=O + O=[C]C1CC1	73.4
C-H	O=[C]C(=O)C1CC1 + [H]	88.6
C-C	O=[C]C=O + [CH]1CC1	95.7
C-H	O=CC(=O)[C]1CC1 + [H]	104.8
C-H	O=CC(=O)C1[CH]C1 + [H]	109.7